Relaxed molecules, calculated positions (Å). Atoms in the order of the SMILES, hydrogens last

## CP(C)CC(=O)/C=C(\O)c1ccc(F)cc1

atom	x (Å)	y (Å)	z (Å)
C1	-2.798	2.289	-2.429
P2	-1.541	1.255	-3.269
C3	-0.028	1.873	-2.430
C4	-1.805	-0.384	-2.413
C5	-1.685	-0.334	-0.924
O6	-2.658	0.035	-0.239
C7	-0.422	-0.675	-0.321
C8	-0.257	-0.611	1.035
O9	-1.244	-0.224	1.832
C10	0.994	-0.936	1.740
C11	1.147	-0.544	3.072
C12	2.321	-0.815	3.760
C13	3.332	-1.489	3.102
F14	4.469	-1.754	3.759
C15	3.211	-1.905	1.787
C16	2.034	-1.624	1.110
H17	-2.729	2.240	-1.343
H18	-3.793	1.970	-2.733
H19	-2.658	3.320	-2.757
H20	0.817	1.223	-2.660
H21	-0.133	1.948	-1.348
H22	0.196	2.861	-2.833
H23	-1.089	-1.085	-2.843
H24	-2.813	-0.700	-2.679
H25	0.400	-0.968	-0.952
H26	-2.015	-0.030	1.227
H27	0.341	-0.019	3.561
H28	2.458	-0.514	4.788
H29	4.022	-2.442	1.317
H30	1.926	-1.961	0.089

Bonds of each atom but hydrogen, with their lengths:
C1: P2 1.832, H17 1.089, H18 1.088, H19 1.091
P2: C1 1.832, C3 1.837, C4 1.868
C3: P2 1.837, H20 1.091, H21 1.090, H22 1.090
C4: P2 1.868, C5 1.495, H23 1.090, H24 1.089
C5: C4 1.495, O6 1.246, C7 1.441
O6: C5 1.246
C7: C5 1.441, C8 1.368, H25 1.077
C8: C7 1.368, O9 1.326, C10 1.472
O9: C8 1.326, H26 0.999
C10: C8 1.472, C11 1.397, C16 1.397
C11: C10 1.397, C12 1.387, H27 1.079
C12: C11 1.387, C13 1.382, H28 1.080
C13: C12 1.382, F14 1.340, C15 1.385
F14: C13 1.340
C15: C13 1.385, C16 1.387, H29 1.080
C16: C10 1.397, C15 1.387, H30 1.081

Angles: C1–P2–C3 100°, C1–P2–C4 101°, C3–P2–C4 102°, P2–C4–C5 115°, C4–C5–O6 120°, C4–C5–C7 119°, O6–C5–C7 122°, C5–C7–C8 121°, C7–C8–O9 121°, C7–C8–C10 125°, O9–C8–C10 114°, C8–C10–C11 119°, C8–C10–C16 122°, C11–C10–C16 119°, C10–C11–C12 121°, C11–C12–C13 119°, C12–C13–F14 119°, C12–C13–C15 122°, F14–C13–C15 119°, C13–C15–C16 118°, C10–C16–C15 121°

## NC[C@H]1CC[C@H]([N+](=O)[O-])CC1

atom	x (Å)	y (Å)	z (Å)
N1	-2.708	-1.415	-1.398
C2	-1.445	-1.834	-0.794
C3	-0.513	-0.646	-0.605
C4	-1.102	0.394	0.343
C5	-0.162	1.581	0.526
C6	1.186	1.090	1.030
N7	2.115	2.259	1.186
O8	2.524	2.513	2.309
O9	2.401	2.887	0.177
C10	1.807	0.073	0.087
C11	0.852	-1.103	-0.101
H12	-2.560	-1.148	-2.363
H13	-3.367	-2.182	-1.410
H14	-0.921	-2.603	-1.375
H15	-1.668	-2.269	0.182
H16	-0.370	-0.171	-1.585
H17	-2.067	0.731	-0.030
H18	-1.285	-0.082	1.313
H19	-0.010	2.094	-0.425
H20	-0.580	2.299	1.231
H21	1.097	0.684	2.036
H22	2.765	-0.265	0.483
H23	1.995	0.560	-0.871
H24	0.723	-1.626	0.851
H25	1.292	-1.820	-0.797

Bonds of each atom but hydrogen, with their lengths:
N1: C2 1.461, H12 1.012, H13 1.011
C2: N1 1.461, C3 1.522, H14 1.097, H15 1.092
C3: C2 1.522, C4 1.526, C11 1.525, H16 1.098
C4: C3 1.526, C5 1.525, H17 1.088, H18 1.096
C5: C4 1.525, C6 1.521, H19 1.091, H20 1.090
C6: C5 1.521, N7 1.501, C10 1.520, H21 1.088
N7: C6 1.501, O8 1.222, O9 1.222
O8: N7 1.222
O9: N7 1.222
C10: C6 1.520, C11 1.527, H22 1.090, H23 1.091
C11: C3 1.525, C10 1.527, H24 1.094, H25 1.092

Angles: N1–C2–C3 111°, C2–C3–C4 112°, C2–C3–C11 111°, C4–C3–C11 110°, C3–C4–C5 112°, C4–C5–C6 110°, C5–C6–N7 109°, C5–C6–C10 112°, N7–C6–C10 109°, C6–N7–O8 118°, C6–N7–O9 117°, O8–N7–O9 125°, C6–C10–C11 110°, C3–C11–C10 112°